Electron affinities of radicals, computed (isolated molecules, 298.15 K, from a machine-learned potential, ±0.02 eV):

radical: anion, electron affinity (eV)
- CSc1cnccc1C([NH])=O: CSc1cnccc1C([NH-])=O, 3.305